## Isomers (computed, isolated molecules, 298.15 K)

### C13H17NO (±0.7 kcal/mol)

| isomer | enthalpy above the lowest of these (kcal/mol) |
| --- | --- |
| C#C[C@H]1CC[C@@H](C[C@@H](C#C)NC(C)=O)C1 | 80.5 |
| N[C@H]1C[C@@H](Cc2ccccc2)CCC1=O | 6.2 |
| CN(C)C/C=C/C(=O)Cc1ccccc1 | 36.9 |
| C=C[C@H](N/C=C\Cc1ccccc1)OC | 50.9 |
| O=C(CC1CC1)NCCc1ccccc1 | 20.0 |
| Cc1ccc(CN(C=O)CC2CC2)cc1 | 27.5 |
| CC(=O)[C@H]1CC[C@@H](c2ccc(N)cc2)C1 | 6.0 |
| CN1CC[C@H](Cc2ccccc2)CC1=O | 0.2 |
| NC[C@H]1C[C@@H](c2ccccc2)CCC1=O | 7.6 |
| CC(C)c1cc2ccc(N(C)C)cc2o1 | 22.9 |
| CC(=O)N1CCC(c2ccccc2)CC1 | 0.0 |
| COc1ccc([C@H]2C[C@H]2/C=C/CN)cc1 | 56.8 |

### C14H18N2 (±0.3 kcal/mol)

| isomer | enthalpy above the lowest of these (kcal/mol) |
| --- | --- |
| C(=N\[C@H]1Cc2ccccc21)/[C@H]1CCCCN1 | 0.0 |
| C(=N\[C@H]1Cc2ccccc21)/[C@@H]1CCCCN1 | 0.0 |
| C(=N/[C@H]1Cc2ccccc21)/[C@@H]1CCCCN1 | 2.4 |
| C(=N/[C@H]1Cc2ccccc21)/[C@H]1CCCCN1 | 4.9 |